Computed heats of reaction (gas phase, 298.15 K, ±0.8 kcal/mol)

| reaction | type | ΔH (kcal/mol) | Gibbs energy of reaction (kcal/mol) |
| --- | --- | --- | --- |
| O=[N+]([O-])c1cc(C2CC=CCC2)ccc1F + O = Fc1ccc(C2CC=CCC2)cc1 + O[N+](=O)[O-] | reverse of the nitration of the aromatic ring with nitric acid | 23.9 | 22.4 |
| Fc1ccc(C2CCC(Br)CC2)cc1 = Fc1ccc(C2CC=CCC2)cc1 + Br | reverse of the addition of hydrogen bromide to the C=C bond | 18.3 | 6.7 |
| O=[N+]([O-])c1cc(F)ccc1C1CC=CCC1 + O = Fc1ccc(C2CC=CCC2)cc1 + O[N+](=O)[O-] | reverse of the nitration of the aromatic ring with nitric acid | 26.4 | 24.7 |
| Fc1ccc(C2(Cl)CC=CCC2)cc1 + Cl = Fc1ccc(C2CC=CCC2)cc1 + ClCl | reverse of the chlorination of a saturated carbon | 31.2 | 29.9 |
| O=C1OCC(OC(F)(F)F)C1c1ccc(Cl)c(Cl)c1 + Cl = O=C1OCC(OC(F)(F)F)C1c1ccc(Cl)cc1 + ClCl | reverse of the chlorination of the aromatic ring | 26.9 | 26.0 |
| O=C1OC(Cl)C(OC(F)(F)F)C1c1ccc(Cl)cc1 + Cl = O=C1OCC(OC(F)(F)F)C1c1ccc(Cl)cc1 + ClCl | reverse of the chlorination of a saturated carbon | 29.1 | 28.1 |
| O=C1OCC(OC(F)(F)F)C1c1ccc(Cl)cc1Cl + Cl = O=C1OCC(OC(F)(F)F)C1c1ccc(Cl)cc1 + ClCl | reverse of the chlorination of the aromatic ring | 29.4 | 28.3 |
| O=C1OCC(OC(F)(F)F)C1c1ccc(Cl)c([N+](=O)[O-])c1 + O = O=C1OCC(OC(F)(F)F)C1c1ccc(Cl)cc1 + O[N+](=O)[O-] | reverse of the nitration of the aromatic ring with nitric acid | 22.5 | 20.7 |
| CC(B(O)O)c1ccccc1 + COC = COCC(B(O)O)c1ccccc1 + C | reverse of the exchange of groups with methane | -7.8 | -5.8 |
| COCC(B(O)O)c1cccc(Cl)c1 + Cl = COCC(B(O)O)c1ccccc1 + ClCl | reverse of the chlorination of the aromatic ring | 29.8 | 29.1 |
| COCC(B(O)O)c1ccc([N+](=O)[O-])cc1 + O = COCC(B(O)O)c1ccccc1 + O[N+](=O)[O-] | reverse of the nitration of the aromatic ring with nitric acid | 31.4 | 29.8 |
| COC(Cl)C(B(O)O)c1ccccc1 + Cl = COCC(B(O)O)c1ccccc1 + ClCl | reverse of the chlorination of a saturated carbon | 33.9 | 33.2 |
| O=Cc1cc(CO)cc(Cl)c1CCO + Cl = O=Cc1cc(CO)ccc1CCO + ClCl | reverse of the chlorination of the aromatic ring | 28.7 | 28.0 |
| OCCc1ccc(CO)cc1C=NO + O = O=Cc1cc(CO)ccc1CCO + NO | reverse of the oxime formation | 11.9 | 10.5 |
| O=Cc1ccc(CCO)c(C=O)c1 + [H][H] = O=Cc1cc(CO)ccc1CCO | reverse of the loss of hydrogen from the alcohol | -15.1 | -6.1 |
| C=Cc1ccc(CO)cc1C=O + O = O=Cc1cc(CO)ccc1CCO | reverse of the loss of water | -9.4 | 2.5 |
| COC1(C#N)CCCC(C(=O)OCCl)C1 + Cl = COC(=O)C1CCCC(C#N)(OC)C1 + ClCl | reverse of the chlorination of a saturated carbon | 28.0 | 27.1 |
| CO + COC1(C#N)CCCC(C(=O)O)C1 = COC(=O)C1CCCC(C#N)(OC)C1 + O | reverse of the hydrolysis of the C(=O)-O bond | -5.5 | -4.2 |
| COC1(C#N)CCCC(C)C1 + COC=O = COC(=O)C1CCCC(C#N)(OC)C1 + C | reverse of the exchange of groups with methane | -8.4 | -6.4 |
| C#N + COC(=O)C1CCCC(C)(OC)C1 = COC(=O)C1CCCC(C#N)(OC)C1 + C | reverse of the exchange of groups with methane | -6.9 | -6.6 |
| CC(=O)OCN + NC(Br)C(=O)O = CC(=O)OCNC(=O)C(N)Br + O | reverse of the hydrolysis of the C(=O)-N bond | -6.6 | -4.5 |
| CC(=O)OCNC(=O)C(N)N + Br = CC(=O)OCNC(=O)C(N)Br + N | reverse of the exchange of bromine for amino | -2.1 | -2.7 |
| CC(=O)NCOC(C)=O + NCBr = CC(=O)OCNC(=O)C(N)Br + C | reverse of the exchange of groups with methane | -3.0 | 0.2 |
| CC(=O)O + NC(Br)C(=O)NCO = CC(=O)OCNC(=O)C(N)Br + O | reverse of the hydrolysis of the C(=O)-O bond | -2.8 | -0.9 |
| CC(CCO)Cc1cccc(Cl)c1 + Cl = CC(CCO)Cc1ccccc1 + ClCl | reverse of the chlorination of the aromatic ring | 29.6 | 28.9 |
| CC(CC=O)Cc1ccccc1 + [H][H] = CC(CCO)Cc1ccccc1 | reverse of the loss of hydrogen from the alcohol | -15.7 | -7.2 |
| CC(CCO)Cc1ccc(Cl)cc1 + Cl = CC(CCO)Cc1ccccc1 + ClCl | reverse of the chlorination of the aromatic ring | 29.7 | 29.2 |
| CC(CCO)Cc1ccc([N+](=O)[O-])cc1 + O = CC(CCO)Cc1ccccc1 + O[N+](=O)[O-] | reverse of the nitration of the aromatic ring with nitric acid | 31.5 | 29.9 |
| O=C(SCC(F)(F)F)C(Cl)c1ccncc1 + Cl = O=C(Cc1ccncc1)SCC(F)(F)F + ClCl | reverse of the chlorination of a saturated carbon | 24.3 | 23.5 |
| CC(=O)SCC(F)(F)F + Cc1ccncc1 = O=C(Cc1ccncc1)SCC(F)(F)F + C | reverse of the exchange of groups with methane | -0.8 | 3.2 |
| O=C(Cc1ccnc([N+](=O)[O-])c1)SCC(F)(F)F + O = O=C(Cc1ccncc1)SCC(F)(F)F + O[N+](=O)[O-] | reverse of the nitration of the aromatic ring with nitric acid | 28.3 | 26.4 |
| O=C(Cc1ccncc1)S(=O)CC(F)(F)F + O = O=C(Cc1ccncc1)SCC(F)(F)F + OO | reverse of the oxidation of the sulfur atom with hydrogen peroxide | 38.7 | 37.3 |